## Conformers (computed, gas phase, atoms numbered as in the SMILES, hydrogens last, ±0.4 kJ/mol)

### CC(C)(C)[C@]12CCC[C@H](Cc3nnno3)[C@H]1CCC2

conformer: shape | ΔE (kJ/mol)
1: C1-C2-C5-C6 -163°; C8-C9-C10-C11 63°; C9-C10-C11-N12 -117°; C2 on C5 equatorial; C19 on C5 axial; C10 on C9 equatorial; C17 on C16 equatorial | 0.00
2: C1-C2-C5-C6 61°; C8-C9-C10-C11 65°; C9-C10-C11-N12 -114° | 1.53
3: C1-C2-C5-C6 61°; C8-C9-C10-C11 -52°; C9-C10-C11-N12 106° | 1.85
4: C1-C2-C5-C6 -59°; C8-C9-C10-C11 175°; C9-C10-C11-N12 -88° | 2.13
5: C1-C2-C5-C6 -44°; C8-C9-C10-C11 -75°; C9-C10-C11-N12 -109°; C2 on C5 equatorial; C19 on C5 axial; C10 on C9 equatorial; C17 on C16 equatorial | 2.59

### CC(C)(C)[C@]12CCC[C@H](Cc3nnno3)[C@@H]1CCC2

1: C1-C2-C5-C6 51°; C8-C9-C10-C11 51°; C9-C10-C11-N12 -116° | 0.00
2: C1-C2-C5-C6 -68°; C8-C9-C10-C11 165°; C9-C10-C11-N12 132° | 0.38
3: C1-C2-C5-C6 174°; C8-C9-C10-C11 159°; C9-C10-C11-N12 -40° | 1.31
4: C1-C2-C5-C6 174°; C8-C9-C10-C11 52°; C9-C10-C11-N12 80° | 1.59
5: C1-C2-C5-C6 50°; C8-C9-C10-C11 57°; C9-C10-C11-N12 30° | 3.16

### CC(C)(C)[C@]12CCC[C@H](S(=O)(=O)Nc3ccccc3)[C@H]1COCC2

1: C1-C2-C5-C6 64°; C8-C9-S10-O11 175°; C9-S10-N13-C14 52°; S10-N13-C14-C15 51° | 0.00
2: C1-C2-C5-C6 -64°; C8-C9-S10-O11 -166°; C9-S10-N13-C14 -68°; S10-N13-C14-C15 140° | 2.85
3: C1-C2-C5-C6 52°; C8-C9-S10-O11 40°; C9-S10-N13-C14 163°; S10-N13-C14-C15 44°; hydrogen bond N13-H···O22 1.92 Å | 7.68
4: C1-C2-C5-C6 -67°; C8-C9-S10-O11 -59°; C9-S10-N13-C14 -109°; S10-N13-C14-C15 -152° | 8.70

### CC(C)(C)[C@]12CCC[C@H](S(=O)(=O)Nc3ccccc3)[C@@H]1COCC2

1: C1-C2-C5-C6 173°; C8-C9-S10-O11 -99°; C9-S10-N13-C14 -52°; S10-N13-C14-C15 -42° | 0.00
2: C1-C2-C5-C6 165°; C8-C9-S10-O11 167°; C9-S10-N13-C14 -72°; S10-N13-C14-C15 -46° | 4.68
3: C1-C2-C5-C6 -165°; C8-C9-S10-O11 -33°; C9-S10-N13-C14 -58°; S10-N13-C14-C15 119° | 11.23